# Enthalpies of isomers of C7H13NO2 (calculated, isolated molecules, 298.15 K, from a machine-learned potential, ±0.8 kJ/mol)

isomer: ΔH relative to the lowest isomer listed (kJ/mol)
- CC[C@H]1C[C@@H](CN)OC1=O: 0
- CC[C@H]1C[C@H](CN)OC1=O: 1